Computed positions (Å) and forces (eV/Å, ±0.009), one bond to hydrogen stretched or pressed. Atoms in the order of the SMILES, hydrogens last

| molecule | bond | relaxed length (Å) | length (Å) | force on H, away from its neighbour (eV/Å) | energy above the relaxed shape (eV) |
| --- | --- | --- | --- | --- | --- |
| C[Si](C)(C)C(=N)CCF | C4–H17 | 1.10 | 1.31 | -3.93 | 0.52 |
| NC(=O)/C=C/C=C/C=C\c1ccncc1 | C15–H27 | 1.08 | 1.29 | -4.20 | 0.56 |
| C=C[C@H](F)COC(F)(F)F | C3–H14 | 1.09 | 1.31 | -3.83 | 0.51 |
| O=CC1=C[C@H]1C1CCC1 | C8–H17 | 1.08 | 0.95 | 6.45 | 0.37 |

**C[Si](C)(C)C(=N)CCF**

{"atoms": ["C", "Si", "C", "C", "C", "N", "C", "C", "F", "H", "H", "H", "H", "H", "H", "H", "H", "H", "H", "H", "H", "H", "H"],
 "positions": [[2.0, -0.98, 0.54], [0.67, 0.31, 0.76], [1.42, 2.01, 0.9], [-0.36, -0.08, 2.27], [-0.46, 0.29, -0.77], [-0.64, 1.3, -1.54], [-1.19, -0.98, -1.11], [-2.03, -0.88, -2.36], [-2.66, -2.1, -2.58], [2.59, -0.8, -0.35], [2.68, -0.98, 1.4], [1.57, -1.98, 0.46], [2.07, 2.06, 1.78], [0.66, 2.78, 1.02], [2.03, 2.26, 0.03], [0.26, -0.11, 3.16], [-0.94, -1.25, 2.15], [-1.14, 0.66, 2.42], [-0.1, 2.11, -1.21], [-0.46, -1.79, -1.24], [-1.82, -1.27, -0.27], [-2.81, -0.12, -2.25], [-1.43, -0.64, -3.23]],
 "forces": [[0.01, 0.02, 0.02], [-0.05, -0.17, -0.09], [0.0, 0.02, 0.05], [-1.46, -3.04, -0.33], [-0.02, 0.0, -0.01], [0.02, 0.01, 0.02], [0.0, 0.0, 0.02], [-0.02, 0.0, -0.02], [0.01, 0.01, 0.01], [0.0, 0.0, -0.01], [0.0, -0.01, 0.0], [-0.01, -0.01, 0.0], [-0.01, 0.0, -0.01], [0.0, 0.0, 0.0], [-0.01, -0.02, 0.0], [-0.09, -0.18, 0.01], [1.73, 3.51, 0.36], [-0.13, -0.16, 0.0], [-0.01, -0.01, -0.01], [0.0, 0.0, 0.0], [0.01, 0.0, 0.0], [0.01, -0.01, 0.0], [0.0, 0.0, 0.0]]}

**NC(=O)/C=C/C=C/C=C\c1ccncc1**

{"atoms": ["N", "C", "O", "C", "C", "C", "C", "C", "C", "C", "C", "C", "N", "C", "C", "H", "H", "H", "H", "H", "H", "H", "H", "H", "H", "H", "H"],
 "positions": [[3.0, -2.1, -4.82], [2.35, -1.22, -4.01], [2.13, -0.07, -4.34], [1.9, -1.79, -2.71], [1.27, -1.01, -1.82], [0.8, -1.48, -0.53], [0.17, -0.68, 0.35], [-0.28, -1.14, 1.64], [-0.97, -0.43, 2.56], [-1.49, 0.93, 2.41], [-1.45, 1.81, 3.49], [-1.94, 3.1, 3.35], [-2.48, 3.57, 2.22], [-2.55, 2.71, 1.19], [-2.08, 1.41, 1.24], [3.4, -1.75, -5.67], [3.29, -3.0, -4.49], [2.1, -2.83, -2.5], [1.1, 0.02, -2.08], [0.97, -2.52, -0.28], [0.01, 0.36, 0.09], [0.02, -2.15, 1.91], [-1.15, -0.89, 3.52], [-1.02, 1.5, 4.44], [-1.9, 3.79, 4.18], [-3.0, 3.1, 0.29], [-2.22, 0.64, 0.21]],
 "forces": [[0.0, 0.01, -0.01], [0.01, -0.04, 0.01], [-0.01, 0.04, -0.01], [-0.02, 0.04, 0.04], [0.02, -0.02, -0.04], [0.0, -0.01, 0.01], [0.03, 0.02, -0.01], [0.02, -0.02, -0.01], [0.0, 0.0, 0.04], [-0.01, -0.19, -0.17], [-0.03, 0.04, -0.04], [0.01, 0.02, 0.02], [0.02, -0.06, 0.02], [-0.06, -0.05, -0.2], [-0.42, -2.24, -3.0], [0.0, -0.01, 0.0], [0.0, -0.01, 0.0], [0.0, -0.02, 0.0], [0.0, 0.0, 0.01], [-0.01, 0.01, -0.01], [0.02, -0.02, 0.01], [-0.01, 0.01, 0.0], [0.01, 0.01, 0.0], [0.01, -0.01, 0.0], [0.0, 0.0, 0.0], [-0.01, 0.0, -0.01], [0.44, 2.5, 3.35]]}

**C=C[C@H](F)COC(F)(F)F**

{"atoms": ["C", "C", "C", "F", "C", "O", "C", "F", "F", "F", "H", "H", "H", "H", "H", "H"],
 "positions": [[-1.9, 1.7, -1.55], [-0.88, 0.85, -1.58], [-0.72, -0.29, -0.63], [-1.82, -0.39, 0.2], [0.5, -0.1, 0.23], [0.73, -1.33, 0.93], [1.69, -1.29, 1.86], [1.41, -0.43, 2.84], [1.82, -2.49, 2.38], [2.87, -0.92, 1.35], [-1.97, 2.51, -2.26], [-2.69, 1.6, -0.82], [-0.1, 0.95, -2.33], [-0.62, -1.42, -1.28], [0.32, 0.71, 0.94], [1.37, 0.13, -0.39]],
 "forces": [[0.03, -0.04, 0.01], [-0.02, -0.18, -0.05], [0.1, -2.79, -1.55], [0.21, -0.07, -0.21], [-0.04, -0.26, -0.13], [0.05, 0.01, 0.05], [-0.02, -0.06, 0.0], [-0.01, 0.02, 0.03], [0.0, 0.04, -0.02], [0.01, 0.0, -0.01], [0.01, 0.02, 0.0], [-0.04, 0.0, 0.01], [0.01, -0.01, 0.02], [-0.26, 3.32, 1.89], [-0.04, 0.0, 0.0], [0.0, 0.01, -0.02]]}

**O=CC1=C[C@H]1C1CCC1**

{"atoms": ["O", "C", "C", "C", "C", "C", "C", "C", "C", "H", "H", "H", "H", "H", "H", "H", "H", "H", "H"],
 "positions": [[2.29, 0.18, -2.04], [1.45, -0.65, -2.29], [0.08, -0.58, -1.82], [-1.08, -1.17, -1.71], [-0.96, 0.18, -1.05], [-0.86, 0.33, 0.45], [-0.01, -0.68, 1.26], [0.43, 0.5, 2.16], [0.03, 1.46, 1.01], [1.69, -1.54, -2.9], [-1.7, -2.03, -1.89], [-1.44, 1.02, -1.55], [-1.86, 0.4, 0.88], [0.83, -1.04, 0.66], [-0.51, -1.53, 1.71], [-0.24, 0.61, 3.01], [1.33, 0.51, 2.46], [-0.44, 2.4, 1.27], [0.87, 1.64, 0.34]],
 "forces": [[0.03, 0.02, 0.01], [-0.02, -0.04, 0.0], [-0.05, -0.01, 0.0], [0.03, 0.01, 0.01], [0.02, -0.02, 0.01], [-0.01, 0.02, -0.04], [-0.1, 0.01, 0.0], [-5.89, -0.08, -1.88], [-0.09, -0.05, -0.02], [0.0, 0.01, 0.0], [0.0, 0.0, -0.01], [0.0, 0.01, 0.0], [0.01, 0.0, 0.0], [0.03, 0.0, 0.0], [0.0, 0.01, 0.0], [-0.11, 0.0, -0.04], [6.14, 0.09, 1.98], [0.0, 0.01, -0.01], [0.02, 0.0, 0.01]]}